# Conformers, computed (gas phase, atoms numbered as in the SMILES, hydrogens last, machine-learned potential, ±0.1 kcal/mol)

## c1cc2c(c(/N=N/[C@@H]3CCCCN3)c1)C[C@@H]1CCCCCC[C@H]1C2

conformer: shape | energy above the lowest (kcal/mol)
1: C4-C5-N6-N7 -162°; N6-N7-C8-C9 -96°; N7 on C8 equatorial | 0.00
2: C4-C5-N6-N7 169°; N6-N7-C8-C9 -100°; N7 on C8 equatorial | 0.08
3: C4-C5-N6-N7 157°; N6-N7-C8-C9 -107°; N7 on C8 equatorial | 0.20

## c1cc2c(c(/N=N/[C@@H]3CCCCN3)c1)C[C@H]1CCCCCC[C@@H]1C2

1: C4-C5-N6-N7 -169°; N6-N7-C8-C9 -136°; N7 on C8 equatorial | 0.00
2: C4-C5-N6-N7 -167°; N6-N7-C8-C9 -101°; N7 on C8 equatorial | 0.21
3: C4-C5-N6-N7 179°; N6-N7-C8-C9 -107° | 3.73
4: C4-C5-N6-N7 173°; N6-N7-C8-C9 -100° | 4.59
5: C4-C5-N6-N7 -159°; N6-N7-C8-C9 -34° | 4.87

## c1cc2c(c(/N=N/[C@@H]3CCCCN3)c1)C[C@H]1CCCCCC[C@H]1C2

1: C4-C5-N6-N7 162°; N6-N7-C8-C9 -100°; N7 on C8 axial | 0.00
2: C4-C5-N6-N7 156°; N6-N7-C8-C9 100°; N7 on C8 equatorial | 0.76
3: C4-C5-N6-N7 -157°; N6-N7-C8-C9 -91°; N7 on C8 equatorial | 1.07
4: C4-C5-N6-N7 -39°; N6-N7-C8-C9 -103°; N7 on C8 axial | 1.09
5: C4-C5-N6-N7 -156°; N6-N7-C8-C9 -91°; N7 on C8 equatorial | 1.12

## FC(F)(F)[C@@H]1C[C@@H](Br)CO1

conformer: shape; energy above the lowest (kcal/mol)
1: F1-C2-C5-C6 60°; 0.00
2: F1-C2-C5-C6 -67°; 0.43